Relaxed molecules: calculated positions (Å); atoms in no particular order

atom	x (Å)	y (Å)	z (Å)
C1	1.183	-0.719	0.937
H2	-2.763	1.030	-0.948
C3	0.015	-0.854	-0.044
H4	3.388	2.166	0.090
H5	1.778	-1.632	0.935
H6	-0.378	1.246	-0.218
H7	-1.704	0.113	-2.016
H8	-0.532	-1.768	0.197
H9	-1.334	0.439	1.008
H10	0.410	-0.975	-1.054
H11	0.796	-0.594	1.951
C12	2.055	0.411	0.621
C13	-0.937	0.332	-0.005
C14	-2.081	0.182	-0.996
C15	2.761	1.346	0.335
H16	-2.657	-0.722	-0.795

Bonds of each atom but hydrogen, with their lengths:
C1: C3 1.531, H5 1.090, H11 1.093, C12 1.462
C3: C1 1.531, H8 1.092, H10 1.091, C13 1.521
C12: C1 1.462, C15 1.206
C13: C3 1.521, H6 1.092, H9 1.093, C14 1.521
C14: H2 1.089, H7 1.090, C13 1.521, H16 1.091
C15: H4 1.061, C12 1.206

Triple bond: C12#C15

SMILES: C#CCCCC

Atoms in the order of the SMILES: C15, C12, C1, C3, C13, C14


atom	x (Å)	y (Å)	z (Å)
H1	1.326	-0.111	2.201
H2	2.615	-3.235	-0.486
H3	0.468	1.972	-2.314
O4	1.816	-1.352	-0.781
H5	1.174	2.342	0.940
C6	-2.440	1.716	-0.517
H7	-2.509	-2.795	0.396
O8	-0.337	2.953	-0.220
H9	1.267	0.315	-2.570
C10	-1.940	-0.781	0.144
C11	-1.634	2.792	-0.558
H12	-0.870	-2.555	-0.220
C13	0.876	1.064	-1.898
C14	0.878	0.864	-0.578
C15	0.346	1.878	0.403
C16	2.127	-2.023	1.326
H17	-0.306	1.392	1.128
H18	-3.452	1.911	-0.847
H19	-2.035	3.730	-0.914
C20	-2.145	0.378	-0.139
C21	2.251	-2.360	0.019
C22	-1.622	-2.167	0.467
H23	-1.223	-2.248	1.477
C24	1.569	-0.707	1.339
C25	1.400	-0.344	0.036
H26	2.397	-2.633	2.169

Bonds of each atom but hydrogen, with their lengths:
O4: C21 1.358, C25 1.363
C6: C11 1.345, H18 1.082, C20 1.421
O8: C11 1.350, C15 1.418
C10: C20 1.211, C22 1.458
C11: C6 1.345, O8 1.350, H19 1.080
C13: H3 1.079, H9 1.080, C14 1.335
C14: C13 1.335, C15 1.508, C25 1.452
C15: H5 1.091, O8 1.418, C14 1.508, H17 1.089
C16: C21 1.355, C24 1.429, H26 1.075
C20: C6 1.421, C10 1.211
C21: H2 1.074, O4 1.358, C16 1.355
C22: H7 1.089, C10 1.458, H12 1.090, H23 1.089
C24: H1 1.076, C16 1.429, C25 1.363
C25: O4 1.363, C14 1.452, C24 1.363

Double bonds: C6=C11, C13=C14
Triple bond: C10#C20
Aromatic bonds: O4:C21, O4:C25, C16:C21, C16:C24, C24:C25

C11=C6 Z: O8 and C20 on the same side

SMILES: C=C(CO/C=C\C#CC)c1ccco1

Atoms in the order of the SMILES: C13, C14, C15, O8, C11, C6, C20, C10, C22, C25, C24, C16, C21, O4


atom	x (Å)	y (Å)	z (Å)
C1	0.446	1.545	1.534
H2	0.487	-1.328	0.201
H3	-0.884	2.093	-0.029
C4	0.611	-0.899	-0.793
C5	-0.449	1.173	0.373
H6	0.489	1.785	3.716
C7	0.103	1.183	2.905
H8	-0.813	0.639	3.077
H9	-0.790	-2.622	-3.304
H10	-1.769	-0.200	0.024
N11	-0.093	-2.268	-2.673
O12	1.102	0.450	2.179
C13	0.475	0.613	-0.706
O14	1.101	1.345	-1.433
H15	0.874	-2.448	-2.852
O16	-1.664	-1.154	-1.512
O17	-1.423	0.266	0.804
C18	-0.487	-1.445	-1.682
H19	1.085	2.399	1.350
H20	1.600	-1.128	-1.182

Bonds of each atom but hydrogen, with their lengths:
C1: C5 1.512, C7 1.459, O12 1.430, H19 1.082
C4: H2 1.090, C13 1.521, C18 1.515, H20 1.087
C5: C1 1.512, H3 1.094, C13 1.527, O17 1.399
C7: C1 1.459, H6 1.081, H8 1.079, O12 1.436
N11: H9 1.005, H15 1.000, C18 1.347
O12: C1 1.430, C7 1.436
C13: C4 1.521, C5 1.527, O14 1.207
O14: C13 1.207
O16: C18 1.224
O17: C5 1.399, H10 0.972
C18: C4 1.515, N11 1.347, O16 1.224

Double bonds: C13=O14, O16=C18

C5 [C@@H]: H3, O17, C1 clockwise seen from C13

SMILES: NC(=O)CC(=O)[C@@H](O)[C@H]1CO1

Atoms in the order of the SMILES: N11, C18, O16, C4, C13, O14, C5, O17, C1, C7, O12


atom	x (Å)	y (Å)	z (Å)
N1	-0.032	1.001	0.055
O2	-0.018	1.518	-2.159
C3	1.373	0.624	0.035
H4	1.893	1.307	-0.634
H5	1.064	-0.248	-2.316
N6	-2.415	-1.699	-0.518
H7	-1.663	1.701	-0.976
H8	-0.284	1.183	2.108
C9	-1.830	-1.301	0.397
O10	1.819	-1.711	0.371
H11	1.396	-1.946	-2.095
C12	-1.084	-0.719	1.511
H13	1.773	0.709	1.042
N14	1.424	-1.002	-1.751
C15	1.569	-0.820	-0.423
C16	-0.606	1.429	-1.094
C17	-0.812	0.768	1.250
H18	-1.665	-0.829	2.426
H19	-1.755	1.301	1.143
H20	-0.149	-1.267	1.628

Bonds of each atom but hydrogen, with their lengths:
N1: C3 1.455, C16 1.354, C17 1.446
O2: C16 1.220
C3: N1 1.455, H4 1.088, H13 1.087, C15 1.528
N6: C9 1.157
C9: N6 1.157, C12 1.462
O10: C15 1.219
C12: C9 1.462, C17 1.534, H18 1.089, H20 1.090
N14: H5 1.009, H11 1.005, C15 1.348
C15: C3 1.528, O10 1.219, N14 1.348
C16: N1 1.354, O2 1.220, H7 1.098
C17: N1 1.446, H8 1.090, C12 1.534, H19 1.088

Double bonds: O2=C16, O10=C15
Triple bond: N6#C9

SMILES: N#CCCN(C=O)CC(N)=O

Atoms in the order of the SMILES: N6, C9, C12, C17, N1, C16, O2, C3, C15, N14, O10


atom	x (Å)	y (Å)	z (Å)
C1	-2.050	-0.682	3.210
H2	-2.547	1.300	0.506
C3	-1.361	-0.593	-1.046
H4	-2.926	1.261	2.939
H5	2.931	0.688	-2.027
H6	-1.120	-2.618	3.151
O7	1.235	0.133	2.786
C8	1.067	0.257	-0.986
C9	-0.352	0.460	-1.496
H10	1.338	-0.799	-1.063
O11	2.090	-1.640	1.100
H12	4.035	-0.086	1.790
C13	1.159	1.295	-3.199
O14	3.326	0.537	1.605
H15	-2.220	-0.702	4.278
H16	-1.009	-1.574	-1.375
H17	0.341	-0.233	2.836
C18	-1.216	-1.729	1.201
H19	-0.677	1.453	-1.164
C20	-0.130	0.481	-3.006
H21	2.091	2.089	-1.382
H22	-0.711	-2.557	0.724
H23	-2.306	-0.408	-1.564
C24	-2.448	0.421	2.455
H25	0.014	-0.546	-3.355
H26	1.725	0.957	-4.064
C27	1.948	1.131	-1.880
C28	-1.610	-0.631	0.439
H29	-0.982	0.890	-3.549
P30	1.951	-0.226	1.436
C31	-2.234	0.440	1.084
O32	1.165	0.647	0.394
C33	-1.436	-1.759	2.578
H34	0.918	2.344	-3.363

Bonds of each atom but hydrogen, with their lengths:
C1: H15 1.082, C24 1.395, C33 1.392
C3: C9 1.526, H16 1.093, H23 1.093, C28 1.506
O7: H17 0.967, P30 1.570
C8: C9 1.521, H10 1.093, C27 1.529, O32 1.437
C9: C3 1.526, C8 1.521, H19 1.096, C20 1.526
O11: P30 1.460
C13: C20 1.537, H26 1.088, C27 1.546, H34 1.089
O14: H12 0.962, P30 1.582
C18: H22 1.081, C28 1.393, C33 1.395
C20: C9 1.526, C13 1.537, H25 1.094, H29 1.090
C24: C1 1.395, H4 1.081, C31 1.388
C27: H5 1.088, C8 1.529, C13 1.546, H21 1.089
C28: C3 1.506, C18 1.393, C31 1.397
P30: O7 1.570, O11 1.460, O14 1.582, O32 1.570
C31: H2 1.082, C24 1.388, C28 1.397
O32: C8 1.437, P30 1.570
C33: C1 1.392, H6 1.080, C18 1.395

Double bond: O11=P30
Aromatic bonds: C1:C24, C1:C33, C18:C28, C18:C33, C24:C31, C28:C31

SMILES: O=P(O)(O)O[C@@H]1CCC[C@H]1Cc1ccccc1

Atoms in the order of the SMILES: O11, P30, O7, O14, O32, C8, C27, C13, C20, C9, C3, C28, C31, C24, C1, C33, C18


atom	x (Å)	y (Å)	z (Å)
H1	0.062	-0.062	-1.554
H2	-1.194	2.559	-0.486
C3	1.239	-1.196	0.578
H4	1.634	-1.625	1.486
H5	-0.263	-0.084	1.539
C6	0.206	-0.353	0.599
H7	1.712	-1.478	-0.354
C8	-1.134	1.485	-0.562
C9	-0.361	0.258	-0.610
N10	-1.901	0.496	-0.636

Bonds of each atom but hydrogen, with their lengths:
C3: H4 1.079, C6 1.333, H7 1.083
C6: C3 1.333, H5 1.084, C9 1.468
C8: H2 1.078, C9 1.451, N10 1.254
C9: H1 1.083, C6 1.468, C8 1.451, N10 1.558
N10: C8 1.254, C9 1.558

Double bonds: C3=C6, C8=N10

SMILES: C=C[C@@H]1C=N1

Atoms in the order of the SMILES: C3, C6, C9, C8, N10


atom	x (Å)	y (Å)	z (Å)
H1	-0.914	1.221	-3.050
Si2	-0.675	-0.967	-1.941
H3	1.366	0.432	3.960
H4	-0.229	-1.698	-3.139
H5	3.139	-0.706	2.655
C6	-0.166	0.322	0.931
C7	2.026	-0.692	0.829
C8	1.218	0.220	2.912
C9	0.835	-0.323	0.212
O10	0.702	-0.602	-1.121
H11	2.787	-1.187	0.243
C12	2.213	-0.418	2.177
C13	-1.611	0.539	-2.552
H14	-0.742	1.090	2.843
O15	-2.283	1.183	-1.468
H16	-2.326	0.196	-3.310
C17	0.034	0.587	2.284
H18	-1.077	0.632	0.437
H19	-2.733	1.959	-1.806
H20	-1.562	-1.786	-1.095

Bonds of each atom but hydrogen, with their lengths:
Si2: H4 1.473, O10 1.644, C13 1.875, H20 1.474
C6: C9 1.391, C17 1.393, H18 1.082
C7: C9 1.391, H11 1.081, C12 1.388
C8: H3 1.079, C12 1.392, C17 1.390
C9: C6 1.391, C7 1.391, O10 1.368
O10: Si2 1.644, C9 1.368
C12: H5 1.081, C7 1.388, C8 1.392
C13: H1 1.095, Si2 1.875, O15 1.429, H16 1.097
O15: C13 1.429, H19 0.959
C17: C6 1.393, C8 1.390, H14 1.081

Aromatic bonds: C6:C9, C6:C17, C7:C9, C7:C12, C8:C12, C8:C17

SMILES: OC[SiH2]Oc1ccccc1

Atoms in the order of the SMILES: O15, C13, Si2, O10, C9, C7, C12, C8, C17, C6


atom	x (Å)	y (Å)	z (Å)
C1	1.891	2.037	0.717
H2	1.226	-2.263	-0.862
H3	-0.074	-1.119	1.338
H4	-0.964	2.812	1.479
C5	0.443	-1.565	-1.155
H6	0.473	-1.356	-2.221
F7	-2.266	-0.636	-0.938
H8	1.616	1.967	-0.334
P9	0.726	1.112	1.790
H10	2.901	1.650	0.852
O11	-0.761	-2.283	-0.838
C12	-0.868	1.773	1.166
F13	-1.805	-1.728	-2.725
C14	0.727	-0.507	0.916
H15	-0.936	1.713	0.082
O16	0.544	-0.363	-0.494
H17	1.679	-1.014	1.110
F18	-2.860	-2.695	-1.113
H19	1.891	3.084	1.020
C20	-1.896	-1.833	-1.396
H21	-1.691	1.212	1.607

Bonds of each atom but hydrogen, with their lengths:
C1: H8 1.089, P9 1.834, H10 1.090, H19 1.090
C5: H2 1.089, H6 1.087, O11 1.437, O16 1.375
F7: C20 1.334
P9: C1 1.834, C12 1.835, C14 1.840
O11: C5 1.437, C20 1.342
C12: H4 1.089, P9 1.835, H15 1.088, H21 1.089
F13: C20 1.336
C14: H3 1.093, P9 1.840, O16 1.429, H17 1.096
O16: C5 1.375, C14 1.429
F18: C20 1.324
C20: F7 1.334, O11 1.342, F13 1.336, F18 1.324

SMILES: CP(C)COCOC(F)(F)F

Atoms in the order of the SMILES: C1, P9, C12, C14, O16, C5, O11, C20, F7, F13, F18